Proton affinities (calculated, isolated molecules, 298.15 K, ±3 kJ/mol):

CCOc1[nH]ncc1C

| ion formed | atom | proton affinity (kJ/mol) |
| --- | --- | --- |
| CC[OH+]c1[nH]ncc1C | O | 762.9 |

CCOc1[nH]ncc1NS(=O)(=O)c1nc(Cl)ccc1C

| ion formed | atom | proton affinity (kJ/mol) |
| --- | --- | --- |
| CCOc1[nH][nH+]cc1NS(=O)(=O)c1nc(Cl)ccc1C | N | 936.8 |
| CCOc1[nH]ncc1NS(=O)(=O)c1[nH+]c(Cl)ccc1C | N | 910.8 |
| CCOc1[nH]ncc1NS(=O)(=[OH+])c1nc(Cl)ccc1C | O | 855.5 |

CCOc1c(C(=O)Nc2ccc[nH]2)n[nH]c1NC

| ion formed | atom | proton affinity (kJ/mol) |
| --- | --- | --- |
| CCOc1c(NC)[nH][nH+]c1C(=O)Nc1ccc[nH]1 | N | 949.2 |
| CCOc1c(C(=[OH+])Nc2ccc[nH]2)n[nH]c1NC | O | 947.4 |
| CCOc1c(C(=O)Nc2ccc[nH]2)n[nH]c1[NH2+]C | N | 870.4 |

CCOc1c(C)cc(NS(=O)(=O)c2cccc(NO)c2)nc1NN

| ion formed | atom | proton affinity (kJ/mol) |
| --- | --- | --- |
| CCOc1c(C)cc(NS(=O)(=O)c2cccc(NO)c2)[nH+]c1NN | N | 990.9 |
| CCOc1c(C)cc(NS(=O)(=O)c2cccc(NO)c2)nc1N[NH3+] | N | 920.9 |
| CCOc1c(C)cc(NS(=O)(=O)c2cccc([NH2+]O)c2)nc1NN | N | 917.4 |
| CCOc1c(C)cc(NS(=O)(=O)c2cccc(NO)c2)nc1[NH2+]N | N | 897.2 |

CCOc1c(CCO)cc(S(N)(=O)=O)c(Cl)c1C(=O)O

| ion formed | atom | proton affinity (kJ/mol) |
| --- | --- | --- |
| CC[OH+]c1c(CCO)cc(S(N)(=O)=O)c(Cl)c1C(=O)O | O | 872.1 |
| CCOc1c(CCO)cc(S(N)(=O)=O)c(Cl)c1C(O)=[OH+] | O | 868.3 |
| CCOc1c(CCO)cc(S(N)(=O)=[OH+])c(Cl)c1C(=O)O | O | 827.8 |

CCOc1c(CO)ccc(N(O)C(C)=O)c1C(C)C

| ion formed | atom | proton affinity (kJ/mol) |
| --- | --- | --- |
| CCOc1c(CO)ccc(N(O)C(C)=[OH+])c1C(C)C | O | 919.9 |
| CC[OH+]c1c(CO)ccc(N(O)C(C)=O)c1C(C)C | O | 868.4 |